Computed vibrations of COC(=O)CC(=O)OCO, C5H8O5 (gas phase, harmonic):

Vibrational wavenumbers, cm⁻¹: 24, 60, 65, 147, 154, 163, 170, 268, 289, 362, 407, 520, 563, 596, 616, 718, 808, 866, 928, 971, 1013, 1043, 1076, 1136, 1183, 1187, 1216, 1239, 1303, 1328, 1379, 1423, 1455, 1467, 1480, 1498, 1508, 1523, 1789, 1807, 3069, 3081, 3092, 3151, 3153, 3182, 3186, 3802
Zero-point energy: 368 kJ/mol
Entropy at 298.15 K (vibrations below 60 cm^-1 counted as 60): 430.5 J/(mol K)
Rotational constants (GHz): 4.011, 0.599, 0.577